Computed bond dissociation enthalpies (isolated molecules, 298.15 K, some bonds left out, machine-learned potential, ±0.6 kcal/mol)

**COC1CC(O)(NC(=O)c2nnc[nH]2)CC1NCc1ccnnn1**

bond: radicals formed | bond dissociation enthalpy (kcal/mol)
- C-O: methyl radical, [CH3] + [O]C1CC(O)(NC(=O)c2nnc[nH]2)CC1NCc1ccnnn1 | 85.5
- C-O: methoxy radical, C[O] + O=C(NC1(O)C[CH]C(NCc2ccnnn2)C1)c1nnc[nH]1 | 89.5
- C-O: COC1C[C](NC(=O)c2nnc[nH]2)CC1NCc1ccnnn1 + hydroxyl radical, [OH] | 96.3
- C-N: COC1C[C](O)CC1NCc1ccnnn1 + [NH]C(=O)c1nnc[nH]1 | 106.0
- C-N: COC1CC([NH])(O)CC1NCc1ccnnn1 + O=[C]c1nnc[nH]1 | 110.1
- C-C: COC1CC(O)(N[C]=O)CC1NCc1ccnnn1 + [c]1nnc[nH]1 | 118.0
- C-N: COC1[CH]CC(O)(NC(=O)c2nnc[nH]2)C1 + [NH]Cc1ccnnn1 | 86.4
- C-N: COC1CC(O)(NC(=O)c2nnc[nH]2)CC1[NH] + [CH2]c1ccnnn1 | 77.2
- C-C: [CH2]NC1CC(O)(NC(=O)c2nnc[nH]2)CC1OC + [c]1ccnnn1 | 98.3
- C-H: [CH2]OC1CC(O)(NC(=O)c2nnc[nH]2)CC1NCc1ccnnn1 + hydrogen atom, [H] | 101.1
- C-H: CO[C]1CC(O)(NC(=O)c2nnc[nH]2)CC1NCc1ccnnn1 + hydrogen atom, [H] | 99.1
- C-H: COC1[CH]C(O)(NC(=O)c2nnc[nH]2)CC1NCc1ccnnn1 + hydrogen atom, [H] | 103.6
- O-H: COC1CC([O])(NC(=O)c2nnc[nH]2)CC1NCc1ccnnn1 + hydrogen atom, [H] | 110.3
- N-H: COC1CC(O)([N]C(=O)c2nnc[nH]2)CC1NCc1ccnnn1 + hydrogen atom, [H] | 117.1
- C-H: COC1CC(O)(NC(=O)c2nn[c][nH]2)CC1NCc1ccnnn1 + hydrogen atom, [H] | 124.2
- N-H: COC1CC(O)(NC(=O)C2=NN=C[N]2)CC1NCc1ccnnn1 + hydrogen atom, [H] | 113.6
- C-H: COC1CC(O)(NC(=O)c2nnc[nH]2)[CH]C1NCc1ccnnn1 + hydrogen atom, [H] | 104.6
- C-H: COC1CC(O)(NC(=O)c2nnc[nH]2)C[C]1NCc1ccnnn1 + hydrogen atom, [H] | 92.2
- N-H: COC1CC(O)(NC(=O)c2nnc[nH]2)CC1[N]Cc1ccnnn1 + hydrogen atom, [H] | 100.8
- C-H: COC1CC(O)(NC(=O)c2nnc[nH]2)CC1N[CH]c1ccnnn1 + hydrogen atom, [H] | 83.0
- C-H: COC1CC(O)(NC(=O)c2nnc[nH]2)CC1NCc1[c]cnnn1 + hydrogen atom, [H] | 116.8
- C-H: COC1CC(O)(NC(=O)c2nnc[nH]2)CC1NCc1c[c]nnn1 + hydrogen atom, [H] | 112.0

**COC1CC(O)([N+](=O)[O-])c2nnc(N(C)c3cnn[nH]3)nc2O1**

- C-O: methyl radical, [CH3] + CN(c1nnc2c(n1)OC([O])CC2(O)[N+](=O)[O-])c1cnn[nH]1 | 85.9
- C-O: methoxy radical, C[O] + CN(c1nnc2c(n1)O[CH]CC2(O)[N+](=O)[O-])c1cnn[nH]1 | 90.3
- C-O: COC1C[C]([N+](=O)[O-])c2nnc(N(C)c3cnn[nH]3)nc2O1 + hydroxyl radical, [OH] | 89.8
- C-N: COC1CC(O)([N+](=O)[O-])c2nn[c]nc2O1 + C[N]c1cnn[nH]1 | 95.1
- C-N: COC1CC(O)([N+](=O)[O-])c2nnc([N]c3cnn[nH]3)nc2O1 + methyl radical, [CH3] | 72.3
- C-H: [CH2]OC1CC(O)([N+](=O)[O-])c2nnc(N(C)c3cnn[nH]3)nc2O1 + hydrogen atom, [H] | 99.0
- C-H: CO[C]1CC(O)([N+](=O)[O-])c2nnc(N(C)c3cnn[nH]3)nc2O1 + hydrogen atom, [H] | 96.7
- C-H: COC1[CH]C(O)([N+](=O)[O-])c2nnc(N(C)c3cnn[nH]3)nc2O1 + hydrogen atom, [H] | 101.8
- O-H: COC1CC([O])([N+](=O)[O-])c2nnc(N(C)c3cnn[nH]3)nc2O1 + hydrogen atom, [H] | 111.9
- C-H: [CH2]N(c1nnc2c(n1)OC(OC)CC2(O)[N+](=O)[O-])c1cnn[nH]1 + hydrogen atom, [H] | 97.0
- C-H: COC1CC(O)([N+](=O)[O-])c2nnc(N(C)c3[c]nn[nH]3)nc2O1 + hydrogen atom, [H] | 119.4
- N-H: COC1CC(O)([N+](=O)[O-])c2nnc(N(C)C3=CN=N[N]3)nc2O1 + hydrogen atom, [H] | 95.3

**COC1CC(O)CCC([Si](C)(C)C[N+](=O)[O-])C1**

- C-O: methyl radical, [CH3] + C[Si](C)(C[N+](=O)[O-])C1CCC(O)CC([O])C1 | 83.6
- C-O: methoxy radical, C[O] + C[Si](C)(C[N+](=O)[O-])C1C[CH]CC(O)CC1 | 84.8
- C-O: COC1C[CH]CCC([Si](C)(C)C[N+](=O)[O-])C1 + hydroxyl radical, [OH] | 93.3
- C-Si: COC1C[CH]CCC(O)C1 + C[Si](C)C[N+](=O)[O-] | 86.8
- C-Si: COC1CC(O)CCC([Si](C)C[N+](=O)[O-])C1 + methyl radical, [CH3] | 94.1
- C-Si: COC1CC(O)CCC([Si](C)C)C1 + [CH2][N+](=O)[O-] | 94.2
- C-H: CO[C]1CC(O)CCC([Si](C)(C)C[N+](=O)[O-])C1 + hydrogen atom, [H] | 94.0
- C-H: COC1[CH]C(O)CCC([Si](C)(C)C[N+](=O)[O-])C1 + hydrogen atom, [H] | 99.1
- C-H: COC1C[C](O)CCC([Si](C)(C)C[N+](=O)[O-])C1 + hydrogen atom, [H] | 92.4
- O-H: COC1CC([O])CCC([Si](C)(C)C[N+](=O)[O-])C1 + hydrogen atom, [H] | 105.4
- C-H: COC1CC(O)[CH]CC([Si](C)(C)C[N+](=O)[O-])C1 + hydrogen atom, [H] | 97.5
- C-H: COC1CC(O)C[CH]C([Si](C)(C)C[N+](=O)[O-])C1 + hydrogen atom, [H] | 93.5
- C-H: COC1C[C]([Si](C)(C)C[N+](=O)[O-])CCC(O)C1 + hydrogen atom, [H] | 92.2
- C-H: [CH2][Si](C)(C[N+](=O)[O-])C1CCC(O)CC(OC)C1 + hydrogen atom, [H] | 102.5
- C-H: COC1CC(O)CCC([Si](C)(C)[CH][N+](=O)[O-])C1 + hydrogen atom, [H] | 98.8
- C-H: COC1[CH]C([Si](C)(C)C[N+](=O)[O-])CCC(O)C1 + hydrogen atom, [H] | 94.8

**COC1CC(OC(F)(F)F)CO1**

- C-O: methyl radical, [CH3] + [O]C1CC(OC(F)(F)F)CO1 | 85.5
- C-O: methoxy radical, C[O] + FC(F)(F)OC1C[CH]OC1 | 90.6
- C-O: COC1C[CH]CO1 + [O]C(F)(F)F | 97.8
- C-O: COC1CC([O])CO1 + F[C](F)F | 104.7
- C-F: COC1CC(O[C](F)F)CO1 + fluorine atom, [F] | 127.9
- C-H: [CH2]OC1CC(OC(F)(F)F)CO1 + hydrogen atom, [H] | 97.4
- C-H: CO[C]1CC(OC(F)(F)F)CO1 + hydrogen atom, [H] | 97.5
- C-H: COC1[CH]C(OC(F)(F)F)CO1 + hydrogen atom, [H] | 101.7
- C-H: COC1C[C](OC(F)(F)F)CO1 + hydrogen atom, [H] | 99.8
- C-H: COC1CC(OC(F)(F)F)[CH]O1 + hydrogen atom, [H] | 95.0

**COC1CC(S)C(C(C)(C)CNO)C1**

- C-O: methyl radical, [CH3] + CC(C)(CNO)C1CC([O])CC1S | 84.3
- C-O: methoxy radical, C[O] + CC(C)(CNO)C1C[CH]CC1S | 86.8
- C-S: COC1C[CH]C(C(C)(C)CNO)C1 + sulfanyl radical, [SH] | 71.7
- C-C: COC1C[CH]C(S)C1 + C[C](C)CNO | 80.6
- C-C: COC1CC(S)C([C](C)CNO)C1 + methyl radical, [CH3] | 84.2
- C-C: COC1CC(S)C([C](C)C)C1 + [CH2]NO | 80.6
- C-N: [CH2]C(C)(C)C1CC(OC)CC1S + [NH]O | 68.8
- N-O: COC1CC(S)C(C(C)(C)C[NH])C1 + hydroxyl radical, [OH] | 61.4
- C-H: [CH2]OC1CC(S)C(C(C)(C)CNO)C1 + hydrogen atom, [H] | 96.3
- C-H: CO[C]1CC(S)C(C(C)(C)CNO)C1 + hydrogen atom, [H] | 95.6
- C-H: COC1[CH]C(S)C(C(C)(C)CNO)C1 + hydrogen atom, [H] | 97.4
- C-H: COC1C[C](S)C(C(C)(C)CNO)C1 + hydrogen atom, [H] | 91.9
- S-H: COC1CC([S])C(C(C)(C)CNO)C1 + hydrogen atom, [H] | 87.1
- C-H: COC1C[C](C(C)(C)CNO)C(S)C1 + hydrogen atom, [H] | 92.6
- C-H: [CH2]C(C)(CNO)C1CC(OC)CC1S + hydrogen atom, [H] | 101.9
- C-H: COC1CC(S)C(C(C)(C)[CH]NO)C1 + hydrogen atom, [H] | 94.0
- N-H: COC1CC(S)C(C(C)(C)C[N]O)C1 + hydrogen atom, [H] | 81.3
- O-H: COC1CC(S)C(C(C)(C)CN[O])C1 + hydrogen atom, [H] | 73.2
- C-H: COC1[CH]C(C(C)(C)CNO)C(S)C1 + hydrogen atom, [H] | 97.8

**COC1CC1(C)Br**

- C-O: methoxy radical, C[O] + CC1(Br)[CH]C1 | 93.2
- C-C: COC1C[C]1Br + methyl radical, [CH3] | 97.8
- C-Br: COC1C[C]1C + bromine atom, [Br] | 76.6
- C-H: [CH2]OC1CC1(C)Br + hydrogen atom, [H] | 97.1
- C-H: CO[C]1CC1(C)Br + hydrogen atom, [H] | 101.8
- C-H: COC1[CH]C1(C)Br + hydrogen atom, [H] | 108.3
- C-H: [CH2]C1(Br)CC1OC + hydrogen atom, [H] | 99.3